# Bond strengths (computed, isolated molecules, 298.15 K, ±1.9 kJ/mol)

## C#CC=COCC=C

bond: radicals formed; bond dissociation enthalpy (kJ/mol)
C-O: C#CC=C[O] + [CH2]C=C; 183.3
C-H: C#CC=CO[CH]C=C + [H]; 347.9
C-C: C#CC=CO[CH2] + [CH]=C; 413.6
C-H: C#C[C]=COCC=C + [H]; 430.2
C-O: [CH]=CC#C + C=CC[O]; 432.8
C-H: C#CC=COC[C]=C + [H]; 457.7
C-H: C#CC=[C]OCC=C + [H]; 464.6
C-H: [CH]=CCOC=CC#C + [H]; 466.8
C-H: [C]#CC=COCC=C + [H]; 527.0
C-C: [C]#C + [CH]=COCC=C; 584.2

## C#CC=COCCC#N

C-O: C#CC=C[O] + [CH2]CC#N; 247.5
C-C: C#CC=CO[CH2] + [CH2]C#N; 340.2
C-H: C#CC=COC[CH]C#N + [H]; 395.3
C-H: C#CC=CO[CH]CC#N + [H]; 411.1
C-H: C#C[C]=COCCC#N + [H]; 429.8
C-O: [CH]=CC#C + N#CCC[O]; 431.5
C-H: C#CC=[C]OCCC#N + [H]; 465.8
C-C: C#CC=COC[CH2] + [C]#N; 502.9
C-H: [C]#CC=COCCC#N + [H]; 529.4
C-C: [C]#C + [CH]=COCCC#N; 582.5

## C#CC=COCO

C-O: C#CC=C[O] + [CH2]O; 259.8
C-H: C#CC=CO[CH]O + [H]; 410.0
C-O: C#CC=CO[CH2] + [OH]; 415.2
C-O: [CH]=CC#C + [O]CO; 425.2
C-H: C#C[C]=COCO + [H]; 431.1
O-H: C#CC=COC[O] + [H]; 446.3
C-H: C#CC=[C]OCO + [H]; 460.4
C-H: [C]#CC=COCO + [H]; 514.4
C-C: [C]#C + [CH]=COCO; 586.2

## C#CCC=COCC

C-O: C#CCC=C[O] + [CH2]C; 264.5
C-H: C#C[CH]C=COCC + [H]; 325.7
C-C: C#CCC=CO[CH2] + [CH3]; 373.6
C-C: C#C[CH2] + [CH]=COCC; 381.2
C-H: C#CCC=CO[CH]C + [H]; 404.5
C-O: [CH]=CCC#C + CC[O]; 422.6
C-H: C#CCC=COC[CH2] + [H]; 429.8
C-C: [C]#C + [CH2]C=COCC; 456.0
C-H: C#CCC=[C]OCC + [H]; 457.8
C-H: C#CC[C]=COCC + [H]; 464.7
C-H: [C]#CCC=COCC + [H]; 557.4